# Conformers of Fc1ccc([C@H]2CC[C@H](OC(F)(F)F)CC2)cc1 (calculated, gas phase, atoms numbered as in the SMILES, hydrogens last, ±0.1 kcal/mol)

conformer: shape | energy above the lowest (kcal/mol)
1: C4-C5-C6-C7 -61°; C8-C9-O10-C11 132°; C9-O10-C11-F12 58°; C5 on C6 equatorial; O10 on C9 equatorial | 0.00
2: C4-C5-C6-C7 119°; C8-C9-O10-C11 175°; C9-O10-C11-F12 81°; C5 on C6 equatorial; O10 on C9 equatorial | 0.83
3: C4-C5-C6-C7 118°; C8-C9-O10-C11 -87°; C9-O10-C11-F12 47°; C5 on C6 equatorial; O10 on C9 equatorial | 2.86
4: C4-C5-C6-C7 124°; C8-C9-O10-C11 102°; C9-O10-C11-F12 -177° | 5.90
5: C4-C5-C6-C7 121°; C8-C9-O10-C11 166°; C9-O10-C11-F12 -49° | 6.21